Electron affinities of radicals, computed (isolated molecules, 298.15 K, ±0.02 eV)

| radical | anion | electron affinity (eV) |
| --- | --- | --- |
| [NH]C(=O)c1cccc(CCC(F)(F)F)c1 | [NH-]C(=O)c1cccc(CCC(F)(F)F)c1 | 3.223 |
| CC(=O)OCC(C)(C)C([O])=O | CC(=O)OCC(C)(C)C(=O)[O-] | 3.652 |
| CC(C)C[N]S(=O)(=O)c1ccccc1 | CC(C)C[N-]S(=O)(=O)c1ccccc1 | 3.115 |
| COC(=O)[CH]OC(=O)CC(C)C | COC(=O)[CH-]OC(=O)CC(C)C | 1.769 |
| COC(=O)COC(=O)[CH]C(C)C | COC(=O)COC(=O)[CH-]C(C)C | 1.921 |
| CN([CH]C#N)C=O | CN(C=O)[CH-]C#N | 1.800 |
| Cc1sccc1C=N[O] | Cc1sccc1C=N[O-] | 1.843 |